Geometry, calculated (isolated molecules, Å, at the energy minimum):

21
C6H10O4S
O -1.4399 -1.9347 -0.0827
O 0.0925 0.5540 -2.4511
S -0.8464 1.8839 0.8054
O 0.3073 -1.4518 1.2428
H -0.2142 1.1871 1.7595
H -1.8242 -2.7916 1.7711
H 2.3378 1.2828 -1.0383
C 1.4209 0.9851 -0.5232
H 1.6969 0.4490 0.3830
H 1.5940 -1.7493 -1.0080
H 0.0867 -1.8964 -1.9708
H -2.2972 -1.0895 1.6026
O 1.5491 3.0877 0.5085
C 0.6520 2.2424 -0.1678
C 0.6349 0.1039 -1.4703
H 0.2645 2.7046 -1.0778
C 0.5774 -1.3837 -1.1506
C -2.2453 -2.0506 1.0977
H -3.2253 -2.3540 0.7502
C -0.1687 -1.5986 0.1443
H 1.0471 3.8196 0.8755
SMILES: COC(=O)CC(=O)C[C@H](O)S